Enthalpies of isomers, calculated (gas phase, 298.15 K)

C11H15NO2S (±0.2 kcal/mol)

{"isomer": "CS(=O)(=O)[C@@H]1CC[C@@H](c2ccncc2)C1", "delta_h_relative_to_the_lowest_isomer_listed_kcal_per_mol": 0.5}
{"isomer": "CS(=O)(=O)[C@@H]1CC[C@H](c2ccncc2)C1", "delta_h_relative_to_the_lowest_isomer_listed_kcal_per_mol": 0.0}

C10H18N2 (±0.2 kcal/mol)

{"isomer": "C=C[C@@H](N/C=C\\C(=C)C)N(C)C", "delta_h_relative_to_the_lowest_isomer_listed_kcal_per_mol": 0.5}
{"isomer": "C=C[C@@H](N/C=C/C(=C)C)N(C)C", "delta_h_relative_to_the_lowest_isomer_listed_kcal_per_mol": 0.0}

C10H9N5O2S (±0.8 kcal/mol)

{"isomer": "CC(=O)c1ncnn1C(=O)/N=N/c1csc(C)c1", "delta_h_relative_to_the_lowest_isomer_listed_kcal_per_mol": 35.6}
{"isomer": "O=C(OCS)c1cc(/N=N/c2cn[nH]c2)ccn1", "delta_h_relative_to_the_lowest_isomer_listed_kcal_per_mol": 33.1}
{"isomer": "COc1c(S)ncnc1C(=O)Nc1cncnc1", "delta_h_relative_to_the_lowest_isomer_listed_kcal_per_mol": 0.0}

C9H16O3 (±0.2 kcal/mol)

{"isomer": "CO[C@@H]1CO[C@@H]2CC[C@H](O)[C@H]2C1", "delta_h_relative_to_the_lowest_isomer_listed_kcal_per_mol": 3.7}
{"isomer": "CO[C@@H]1CO[C@H]2CC[C@@H](O)[C@@H]2C1", "delta_h_relative_to_the_lowest_isomer_listed_kcal_per_mol": 3.3}
{"isomer": "CO[C@@H]1CO[C@@H]2CC[C@@H](O)[C@H]2C1", "delta_h_relative_to_the_lowest_isomer_listed_kcal_per_mol": 3.1}
{"isomer": "CO[C@@H]1CO[C@@H]2CC[C@H](O)[C@@H]2C1", "delta_h_relative_to_the_lowest_isomer_listed_kcal_per_mol": 0.0}

C13H12N2O (±0.3 kcal/mol)

{"isomer": "C#CC/C(=N/Cc1ccc(C#N)cc1)OC", "delta_h_relative_to_the_lowest_isomer_listed_kcal_per_mol": 3.3}
{"isomer": "C#CC/C(=N\\Cc1ccc(C#N)cc1)OC", "delta_h_relative_to_the_lowest_isomer_listed_kcal_per_mol": 0.0}

C8H14F3NO2S (±0.2 kcal/mol)

{"isomer": "NS(=O)(=O)[C@@H]1CCCCC[C@@H]1C(F)(F)F", "delta_h_relative_to_the_lowest_isomer_listed_kcal_per_mol": 2.3}
{"isomer": "NS(=O)(=O)[C@@H]1CCCCC[C@H]1C(F)(F)F", "delta_h_relative_to_the_lowest_isomer_listed_kcal_per_mol": 0.0}

C4H6F2N2O3 (±0.5 kcal/mol)

{"isomer": "O=CN(CC(F)F)C[N+](=O)[O-]", "delta_h_relative_to_the_lowest_isomer_listed_kcal_per_mol": 92.5}
{"isomer": "NC(=O)[C@@H](NC(F)F)C(=O)O", "delta_h_relative_to_the_lowest_isomer_listed_kcal_per_mol": 2.9}
{"isomer": "NC(=O)N[C@@H](C(=O)O)C(F)F", "delta_h_relative_to_the_lowest_isomer_listed_kcal_per_mol": 0.0}

C12H16N2O (±0.2 kcal/mol)

{"isomer": "NC(=O)[C@@H]1CCC[C@@H](c2ccccc2)N1", "delta_h_relative_to_the_lowest_isomer_listed_kcal_per_mol": 1.5}
{"isomer": "NC(=O)[C@@H]1CCC[C@H](c2ccccc2)N1", "delta_h_relative_to_the_lowest_isomer_listed_kcal_per_mol": 0.0}